# Bonds broken and formed, calculated (isolated molecules, 298.15 K, bond dissociation enthalpies in kJ/mol, ±2 kJ/mol)

CC(=O)CC(C)(C)C(C)=O + hydrogen fluoride (F) → CC(=O)C(C)(C)CF + acetaldehyde (CC=O): ΔH 81.7 kJ/mol
  broken: C-C in CC(=O)CC(C)(C)C(C)=O 355.4, F-H in hydrogen fluoride (F) 570.3
  formed: C-F in CC(=O)C(C)(C)CF 471.1, C-H in acetaldehyde (CC=O) 372.9

COC(=O)c1cc(Br)ccn1 + chloromethane (CCl) → methane (C) + COC(=O)c1cc(Br)c(Cl)cn1: ΔH -10.8 kJ/mol
  broken: H-C in COC(=O)c1cc(Br)ccn1 480.6, C-Cl in chloromethane (CCl) 349.7
  formed: H-C in methane (C) 438.0, C-Cl in COC(=O)c1cc(Br)c(Cl)cn1 403.1

C=Cc1noc(NC(=O)ON(c2n[nH]nc2SC)C(C)(C)C)n1 + chloromethane (CCl) → methane (C) + C=Cc1noc(NC(=O)ON(c2n[nH]nc2SCCl)C(C)(C)C)n1: ΔH -9.5 kJ/mol
  broken: H-C in C=Cc1noc(NC(=O)ON(c2n[nH]nc2SC)C(C)(C)C)n1 398.1, C-Cl in chloromethane (CCl) 349.7
  formed: H-C in methane (C) 438.0, C-Cl in C=Cc1noc(NC(=O)ON(c2n[nH]nc2SCCl)C(C)(C)C)n1 319.3